# Conformers (computed, gas phase, atoms numbered as in the SMILES, hydrogens last, machine-learned potential, ±0.1 kcal/mol)

## CC(C)CC#CCC(F)(F)F

| conformer | shape | ΔE (kcal/mol) |
| --- | --- | --- |
| 1 | C1-C2-C4-C5 -62°; C6-C7-C8-F9 180° | 0.00 |
| 2 | C1-C2-C4-C5 62°; C6-C7-C8-F9 -61° | 0.02 |
| 3 | C1-C2-C4-C5 -174°; C6-C7-C8-F9 61° | 0.26 |
| 4 | C1-C2-C4-C5 62°; C6-C7-C8-F9 61° | 0.35 |

## CC(C)CC#CCC(N)=O

| conformer | shape | ΔE (kcal/mol) |
| --- | --- | --- |
| 1 | C1-C2-C4-C5 178°; C6-C7-C8-N9 -1°; C7-C8-N9-H22 3° | 0.00 |
| 2 | C1-C2-C4-C5 176°; C6-C7-C8-N9 1°; C7-C8-N9-H22 180° | 0.00 |
| 3 | C1-C2-C4-C5 -62°; C6-C7-C8-N9 -2°; C7-C8-N9-H22 -2° | 0.10 |
| 4 | C1-C2-C4-C5 61°; C6-C7-C8-N9 0°; C7-C8-N9-H22 180° | 0.16 |
| 5 | C1-C2-C4-C5 62°; C6-C7-C8-N9 -5°; C7-C8-N9-H22 178° | 0.25 |

## CC(C)CC#CCCN

| conformer | shape | ΔE (kcal/mol) |
| --- | --- | --- |
| 1 | C1-C2-C4-C5 -62°; C6-C7-C8-N9 -59°; C7-C8-N9-H23 -61° | 0.00 |
| 2 | C1-C2-C4-C5 -174°; C6-C7-C8-N9 59°; C7-C8-N9-H23 61° | 0.01 |
| 3 | C1-C2-C4-C5 -175°; C6-C7-C8-N9 179°; C7-C8-N9-H23 59° | 0.78 |
| 4 | C1-C2-C4-C5 62°; C6-C7-C8-N9 180°; C7-C8-N9-H23 59° | 0.83 |
| 5 | C1-C2-C4-C5 62°; C6-C7-C8-N9 179°; C7-C8-N9-H23 -59° | 0.83 |

## CC(C)CC#CCCO

| conformer | shape | ΔE (kcal/mol) |
| --- | --- | --- |
| 1 | C1-C2-C4-C5 -62°; C6-C7-C8-O9 59°; C7-C8-O9-H23 -54° | 0.00 |
| 2 | C1-C2-C4-C5 63°; C6-C7-C8-O9 59°; C7-C8-O9-H23 -54° | 0.00 |
| 3 | C1-C2-C4-C5 61°; C6-C7-C8-O9 58°; C7-C8-O9-H23 -56° | 0.04 |
| 4 | C1-C2-C4-C5 62°; C6-C7-C8-O9 59°; C7-C8-O9-H23 -53° | 0.10 |
| 5 | C1-C2-C4-C5 -174°; C6-C7-C8-O9 180°; C7-C8-O9-H23 180° | 1.39 |

## CC(C)CC#CCCc1ccccc1

| conformer | shape | ΔE (kcal/mol) |
| --- | --- | --- |
| 1 | C1-C2-C4-C5 -176°; C6-C7-C8-C9 63°; C7-C8-C9-C10 -99° | 0.00 |
| 2 | C1-C2-C4-C5 -175°; C6-C7-C8-C9 62°; C7-C8-C9-C10 77° | 0.01 |
| 3 | C1-C2-C4-C5 62°; C6-C7-C8-C9 61°; C7-C8-C9-C10 83° | 0.05 |
| 4 | C1-C2-C4-C5 -62°; C6-C7-C8-C9 -59°; C7-C8-C9-C10 110° | 0.08 |
| 5 | C1-C2-C4-C5 61°; C6-C7-C8-C9 -60°; C7-C8-C9-C10 -67° | 0.09 |

## CC(C)CC#CCN

| conformer | shape | ΔE (kcal/mol) |
| --- | --- | --- |
| 1 | C1-C2-C4-C5 62°; C6-C7-N8-H20 58° | 0.00 |
| 2 | C1-C2-C4-C5 -62°; C6-C7-N8-H20 -58° | 0.01 |
| 3 | C1-C2-C4-C5 -63°; C6-C7-N8-H20 -57° | 0.05 |
| 4 | C1-C2-C4-C5 62°; C6-C7-N8-H20 -57° | 0.08 |
| 5 | C1-C2-C4-C5 -61°; C6-C7-N8-H20 57° | 0.09 |